## Conformers, calculated (gas phase, atoms numbered as in the SMILES, hydrogens last, ±0.4 kJ/mol)

### CC#CC[C@@H](O)[C@@H](O)CN

| conformer | shape | energy above the lowest (kJ/mol) |
| --- | --- | --- |
| 1 | C3-C4-C5-O6 -179°; C4-C5-O6-H17 72°; C4-C5-C7-O8 -174°; C5-C7-O8-H19 25°; C5-C7-C9-N10 -59°; hydrogen bond O6-H···N10 2.00 Å; hydrogen bond O8-H···O6 2.12 Å | 0.0 |
| 2 | C3-C4-C5-O6 -55°; C4-C5-O6-H17 44°; C4-C5-C7-O8 56°; C5-C7-O8-H19 159°; C5-C7-C9-N10 -173°; hydrogen bond O8-H···N10 2.14 Å | 4.8 |
| 3 | C3-C4-C5-O6 -52°; C4-C5-O6-H17 78°; C4-C5-C7-O8 178°; C5-C7-O8-H19 29°; C5-C7-C9-N10 -60°; hydrogen bond O6-H···N10 1.99 Å; hydrogen bond O8-H···O6 2.17 Å | 8.2 |
| 4 | C3-C4-C5-O6 68°; C4-C5-O6-H17 69°; C4-C5-C7-O8 -175°; C5-C7-O8-H19 24°; C5-C7-C9-N10 -58°; hydrogen bond O6-H···N10 2.03 Å; hydrogen bond O8-H···O6 2.11 Å | 8.4 |
| 5 | C3-C4-C5-O6 -79°; C4-C5-O6-H17 171°; C4-C5-C7-O8 48°; C5-C7-O8-H19 -74°; C5-C7-C9-N10 62°; hydrogen bond O6-H···N10 1.97 Å | 9.6 |

### CC#CC[C@@H](O)[C@H](O)CN

| conformer | shape | energy above the lowest (kJ/mol) |
| --- | --- | --- |
| 1 | C3-C4-C5-O6 173°; C4-C5-O6-H17 176°; C4-C5-C7-O8 -70°; C5-C7-O8-H19 -27°; C5-C7-C9-N10 61°; hydrogen bond O6-H···N10 1.98 Å; hydrogen bond O8-H···O6 2.12 Å | 0.0 |
| 2 | C3-C4-C5-O6 171°; C4-C5-O6-H17 81°; C4-C5-C7-O8 -70°; C5-C7-O8-H19 -156°; C5-C7-C9-N10 169°; hydrogen bond O6-H···O8 2.15 Å; hydrogen bond O8-H···N10 2.11 Å | 2.1 |
| 3 | C3-C4-C5-O6 -67°; C4-C5-O6-H17 167°; C4-C5-C7-O8 -72°; C5-C7-O8-H19 37°; C5-C7-C9-N10 64°; hydrogen bond O6-H···N10 1.95 Å | 5.7 |
| 4 | C3-C4-C5-O6 62°; C4-C5-O6-H17 74°; C4-C5-C7-O8 -67°; C5-C7-O8-H19 -155°; C5-C7-C9-N10 168°; hydrogen bond O6-H···O8 2.25 Å; hydrogen bond O8-H···N10 2.10 Å | 9.4 |
| 5 | C3-C4-C5-O6 -73°; C4-C5-O6-H17 169°; C4-C5-C7-O8 -178°; C5-C7-O8-H19 -162°; C5-C7-C9-N10 171°; hydrogen bond O6-H···O8 2.20 Å; hydrogen bond O8-H···N10 2.15 Å | 9.5 |

### CC#CC[C@@H](O)[C@@H](O)[S@](C)=O

| conformer | shape | energy above the lowest (kJ/mol) |
| --- | --- | --- |
| 1 | C3-C4-C5-O6 -54°; C4-C5-O6-H18 45°; C4-C5-C7-O8 71°; C5-C7-O8-H20 157°; C5-C7-S9-C10 -47°; hydrogen bond O8-H···O11 1.94 Å | 0.0 |
| 2 | C3-C4-C5-O6 58°; C4-C5-O6-H18 -47°; C4-C5-C7-O8 69°; C5-C7-O8-H20 156°; C5-C7-S9-C10 -47°; hydrogen bond O8-H···O11 1.92 Å | 1.5 |
| 3 | C3-C4-C5-O6 -61°; C4-C5-O6-H18 177°; C4-C5-C7-O8 180°; C5-C7-O8-H20 166°; C5-C7-S9-C10 -56°; hydrogen bond O8-H···O11 1.95 Å | 11.3 |
| 4 | C3-C4-C5-O6 -79°; C4-C5-O6-H18 177°; C4-C5-C7-O8 46°; C5-C7-O8-H20 -77°; C5-C7-S9-C10 161°; hydrogen bond O6-H···O11 1.94 Å | 12.0 |
| 5 | C3-C4-C5-O6 -66°; C4-C5-O6-H18 78°; C4-C5-C7-O8 -69°; C5-C7-O8-H20 50°; C5-C7-S9-C10 163° | 12.8 |

### CC#CC[C@@H](O)[C@H](O)[S@@](C)=O

| conformer | shape | energy above the lowest (kJ/mol) |
| --- | --- | --- |
| 1 | C3-C4-C5-O6 176°; C4-C5-O6-H18 -171°; C4-C5-C7-O8 -73°; C5-C7-O8-H20 -32°; C5-C7-S9-C10 -79°; hydrogen bond O6-H···O11 1.93 Å; hydrogen bond O8-H···O6 2.08 Å | 0.0 |
| 2 | C3-C4-C5-O6 172°; C4-C5-O6-H18 169°; C4-C5-C7-O8 -171°; C5-C7-O8-H20 -162°; C5-C7-S9-C10 50°; hydrogen bond O6-H···O8 2.18 Å; hydrogen bond O8-H···O11 1.92 Å | 6.3 |
| 3 | C3-C4-C5-O6 55°; C4-C5-O6-H18 -49°; C4-C5-C7-O8 -72°; C5-C7-O8-H20 -37°; C5-C7-S9-C10 -170°; hydrogen bond O8-H···O6 2.09 Å | 8.1 |
| 4 | C3-C4-C5-O6 67°; C4-C5-O6-H18 -172°; C4-C5-C7-O8 -73°; C5-C7-O8-H20 -32°; C5-C7-S9-C10 -78°; hydrogen bond O6-H···O11 1.93 Å; hydrogen bond O8-H···O6 2.07 Å | 10.6 |
| 5 | C3-C4-C5-O6 177°; C4-C5-O6-H18 -157°; C4-C5-C7-O8 -70°; C5-C7-O8-H20 -36°; C5-C7-S9-C10 -170°; hydrogen bond O8-H···O6 2.15 Å | 10.9 |